Calculated deprotonation enthalpy by substituent (gas phase, 298.15 K, ±0.5 kcal/mol)

{"substituent": "nitro", "molecule": "CC(CC(N)=O)[N+](=O)[O-]", "product": "C[C-](CC(N)=O)[N+](=O)[O-]", "deprotonation_enthalpy_kcal_per_mol": 340.8}
{"substituent": "formyl", "molecule": "CC(C=O)CC(N)=O", "product": "C[C-](C=O)CC(N)=O", "deprotonation_enthalpy_kcal_per_mol": 347.5}
{"substituent": "acetyl", "molecule": "CC(=O)C(C)CC(N)=O", "product": "CC(=O)[C-](C)CC(N)=O", "deprotonation_enthalpy_kcal_per_mol": 352.6}
{"substituent": "carboxy", "molecule": "CC(CC(N)=O)C(=O)O", "product": "C[C-](CC(N)=O)C(=O)O", "deprotonation_enthalpy_kcal_per_mol": 354.7}
{"substituent": "methoxycarbonyl", "molecule": "COC(=O)C(C)CC(N)=O", "product": "COC(=O)[C-](C)CC(N)=O", "deprotonation_enthalpy_kcal_per_mol": 358.3}
{"substituent": "methylsulfonyl", "molecule": "CC(CC(N)=O)S(C)(=O)=O", "product": "C[C-](CC(N)=O)S(C)(=O)=O", "deprotonation_enthalpy_kcal_per_mol": 359.3}
{"substituent": "carbamoyl", "molecule": "CC(CC(N)=O)C(N)=O", "product": "C[C-](CC(N)=O)C(N)=O", "deprotonation_enthalpy_kcal_per_mol": 361.7}
{"substituent": "cyano", "molecule": "CC(C#N)CC(N)=O", "product": "C[C-](C#N)CC(N)=O", "deprotonation_enthalpy_kcal_per_mol": 364.7}